## Computed bond strengths (isolated molecules, 298.15 K, ±2 kJ/mol)

### CC(C)(C)C1CCCC(Cc2ccccc2)C1

| bond | radicals formed | bond dissociation enthalpy (kJ/mol) |
| --- | --- | --- |
| C-C | CC(C)(C)C1C[CH]CCC1 + [CH2]c1ccccc1 (benzyl radical) | 325.2 |
| C-C | C[C](C)C (tert-butyl radical) + [CH]1CCCC(Cc2ccccc2)C1 | 349.1 |
| C-C | [CH3] (methyl radical) + C[C](C)C1CCCC(Cc2ccccc2)C1 | 358.3 |
| C-H | CC(C)(C)C1CCCC([CH]c2ccccc2)C1 + [H] (hydrogen atom) | 375.0 |
| C-H | CC(C)(C)[C]1CCCC(Cc2ccccc2)C1 + [H] (hydrogen atom) | 407.3 |
| C-H | CC(C)(C)C1CCC[C](Cc2ccccc2)C1 + [H] (hydrogen atom) | 407.6 |
| C-H | CC(C)(C)C1[CH]CCC(Cc2ccccc2)C1 + [H] (hydrogen atom) | 411.9 |
| C-H | CC(C)(C)C1[CH]C(Cc2ccccc2)CCC1 + [H] (hydrogen atom) | 412.6 |
| C-H | CC(C)(C)C1C[CH]CC(Cc2ccccc2)C1 + [H] (hydrogen atom) | 413.1 |
| C-H | CC(C)(C)C1CC[CH]C(Cc2ccccc2)C1 + [H] (hydrogen atom) | 415.4 |
| C-H | [CH2]C(C)(C)C1CCCC(Cc2ccccc2)C1 + [H] (hydrogen atom) | 426.1 |
| C-C | [CH2]C1CCCC(C(C)(C)C)C1 + [c]1ccccc1 (phenyl radical) | 434.8 |
| C-H | CC(C)(C)C1CCCC(Cc2c[c]ccc2)C1 + [H] (hydrogen atom) | 470.3 |
| C-H | CC(C)(C)C1CCCC(Cc2[c]cccc2)C1 + [H] (hydrogen atom) | 470.7 |
| C-H | CC(C)(C)C1CCCC(Cc2cc[c]cc2)C1 + [H] (hydrogen atom) | 472.1 |

### O=Cc1ccc2c(O)c[nH]c2c1

| bond | radicals formed | bond dissociation enthalpy (kJ/mol) |
| --- | --- | --- |
| O-H | [O]c1c[nH]c2cc(C=O)ccc12 + [H] (hydrogen atom) | 318.3 |
| N-H | O=Cc1ccc2c(c1)[N]C=C2O + [H] (hydrogen atom) | 355.1 |
| C-H | O=[C]c1ccc2c(O)c[nH]c2c1 + [H] (hydrogen atom) | 379.5 |
| C-C | [CH]=O (formyl radical) + Oc1c[nH]c2c[c]ccc12 | 421.9 |
| C-H | O=Cc1c[c]c2c(O)c[nH]c2c1 + [H] (hydrogen atom) | 471.9 |
| C-O | O=Cc1ccc2[c]c[nH]c2c1 + [OH] (hydroxyl radical) | 472.2 |
| C-H | O=Cc1ccc2c(O)[c][nH]c2c1 + [H] (hydrogen atom) | 476.7 |
| C-H | O=Cc1[c]cc2c(O)c[nH]c2c1 + [H] (hydrogen atom) | 476.8 |
| C-H | O=Cc1[c]c2[nH]cc(O)c2cc1 + [H] (hydrogen atom) | 478.8 |

### CC(=O)OC1C(=O)NC(=O)C1CN

| bond | radicals formed | bond dissociation enthalpy (kJ/mol) |
| --- | --- | --- |
| C-C | CC(=O)OC1[CH]C(=O)NC1=O + [CH2]N | 342.0 |
| C-O | CC([O])=O + NCC1[CH]C(=O)NC1=O | 346.5 |
| C-N | [CH2]C1C(=O)NC(=O)C1OC(C)=O + [NH2] (amino radical) | 371.2 |
| C-H | CC(=O)OC1C(=O)NC(=O)C1[CH]N + [H] (hydrogen atom) | 387.4 |
| C-H | CC(=O)O[C]1C(=O)NC(=O)C1CN + [H] (hydrogen atom) | 393.3 |
| C-H | CC(=O)OC1[C](CN)C(=O)NC1=O + [H] (hydrogen atom) | 395.0 |
| C-C | [CH3] (methyl radical) + NCC1C(=O)NC(=O)C1O[C]=O | 404.1 |
| C-H | [CH2]C(=O)OC1C(=O)NC(=O)C1CN + [H] (hydrogen atom) | 415.2 |
| C-O | C[C]=O (acetyl radical) + NCC1C(=O)NC(=O)C1[O] | 419.8 |
| N-H | CC(=O)OC1C(=O)NC(=O)C1C[NH] + [H] (hydrogen atom) | 422.3 |
| N-H | CC(=O)OC1C(=O)[N]C(=O)C1CN + [H] (hydrogen atom) | 512.5 |